## Bonds broken and formed (calculated, isolated molecules, 298.15 K, bond dissociation enthalpies in kcal/mol, ±0.5 kcal/mol)

CC(=O)NC(Cl)CO + Br -> CC(=O)NC(Cl)Br + CO; broken C-C in CC(=O)NC(Cl)CO 85.8, Br-H in Br 87.2; formed C-Br in CC(=O)NC(Cl)Br 61.2, C-H in CO 96.0; ΔH 173.0 - 157.2 = 15.8 kcal/mol

CC(C)C(Cl)CO + F -> OCF + CC(C)CCl; broken C-C in CC(C)C(Cl)CO 85.8, F-H in F 136.3; formed C-F in OCF 116.6, C-H in CC(C)CCl 97.9; ΔH 222.1 - 214.5 = 7.6 kcal/mol

O=C(O)CC(Cl)CO + Br -> O=C(O)Br + CC(Cl)CO; broken C-C in O=C(O)CC(Cl)CO 91.1, Br-H in Br 87.2; formed C-Br in O=C(O)Br 68.8, C-H in CC(Cl)CO 101.6; ΔH 178.3 - 170.4 = 7.9 kcal/mol

O=[N+]([O-])C(Cl)CO + [H][H] -> O + CC(Cl)[N+](=O)[O-]; broken O-C in O=[N+]([O-])C(Cl)CO 95.4, H-H in [H][H] 104.1; formed O-H in O 118.6, C-H in CC(Cl)[N+](=O)[O-] 103.0; ΔH 199.5 - 221.6 = -22.1 kcal/mol

OCC(Cl)B(O)O + BrBr -> OB(O)C(Cl)Br + OCBr; broken C-C in OCC(Cl)B(O)O 80.5, Br-Br in BrBr 46.0; formed C-Br in OB(O)C(Cl)Br 58.2, C-Br in OCBr 68.7; ΔH 126.5 - 126.9 = -0.4 kcal/mol

OCC(Cl)C(F)(F)F + [H][H] -> O + CC(Cl)C(F)(F)F; broken O-C in OCC(Cl)C(F)(F)F 94.5, H-H in [H][H] 104.1; formed O-H in O 118.6, C-H in CC(Cl)C(F)(F)F 102.8; ΔH 198.6 - 221.4 = -22.8 kcal/mol